Calculated geometry and vibrations (gas phase, Å, at the energy minimum)

C#C[C@@]1(N(COC)c2ncns2)SC[C@H](C=O)[C@H]1C#N, C12H12N4O2S2

Frequencies (harmonic, cm-1): 31, 38, 44, 56, 72, 88, 101, 114, 119, 143, 144, 171, 185, 210, 217, 246, 275, 282, 325, 356, 361, 375, 427, 437, 446, 460, 467, 525, 563, 614, 644, 654, 663, 691, 705, 731, 747, 777, 798, 849, 863, 889, 892, 926, 941, 994, 1019, 1045, 1057, 1080, 1116, 1139, 1166, 1178, 1184, 1187, 1221, 1242, 1259, 1276, 1293, 1313, 1330, 1360, 1375, 1378, 1421, 1422, 1473, 1486, 1490, 1499, 1510, 1515, 1546, 1776, 2171, 2292, 2950, 3014, 3030, 3075, 3082, 3085, 3086, 3136, 3152, 3157, 3225, 3454
Zero-point energy: 145.7 kcal/mol
Entropy at 298.15 K (vibrations below 60 cm^-1 counted as 60): 612.0 J/(mol K)
Rotational constants (GHz): 0.419, 0.259, 0.209

32
C#C[C@@]1(N(COC)c2ncns2)SC[C@H](C=O)[C@H]1C#N
C 1.902 2.012 -1.663
C 1.198 1.234 -1.070
C 0.441 0.283 -0.259
N -0.993 0.383 -0.524
C -1.568 1.315 -1.482
O -2.093 0.691 -2.619
C -1.108 0.055 -3.417
C -1.846 -0.545 0.014
N -1.572 -1.303 1.052
C -2.666 -2.073 1.318
N -3.743 -1.968 0.585
S -3.434 -0.860 -0.604
S 1.124 -1.404 -0.635
C 1.805 -1.654 1.024
C 2.050 -0.257 1.568
C 2.373 -0.238 3.044
O 2.521 -1.237 3.702
C 0.760 0.511 1.254
C 0.815 1.930 1.591
N 0.863 3.050 1.878
H 2.512 2.700 -2.194
H -2.416 1.813 -1.013
H -0.802 2.042 -1.738
H -1.618 -0.327 -4.294
H -0.334 0.765 -3.718
H -0.643 -0.778 -2.883
H -2.641 -2.764 2.147
H 1.091 -2.187 1.647
H 2.723 -2.230 0.942
H 2.878 0.226 1.038
H 2.475 0.763 3.497
H -0.055 0.050 1.811

C#C[C@@]1(N)C[C@@H](B(O)OC(=O)CC(=C)NO)CN[C@@H]1[Si](C)(C)C, C14H26BN3O4Si

Frequencies (harmonic, cm-1): 44, 46, 59, 70, 77, 86, 102, 113, 120, 128, 138, 152, 165, 174, 181, 187, 193, 206, 215, 219, 224, 237, 244, 257, 274, 286, 297, 336, 348, 360, 383, 395, 412, 436, 460, 467, 491, 534, 558, 571, 580, 614, 631, 641, 646, 669, 674, 682, 694, 701, 729, 738, 741, 757, 777, 790, 795, 808, 826, 838, 858, 862, 871, 877, 889, 912, 929, 936, 954, 982, 985, 1029, 1050, 1055, 1064, 1090, 1102, 1105, 1158, 1162, 1170, 1188, 1216, 1269, 1281, 1282, 1283, 1285, 1291, 1298, 1318, 1325, 1334, 1351, 1361, 1372, 1400, 1419, 1444, 1448, 1458, 1464, 1466, 1470, 1474, 1476, 1482, 1484, 1497, 1510, 1534, 1659, 1700, 1775, 2141, 2952, 2986, 3018, 3020, 3025, 3026, 3050, 3072, 3080, 3100, 3102, 3103, 3105, 3107, 3125, 3127, 3159, 3174, 3272, 3362, 3438, 3478, 3521, 3561, 3659, 3688
Zero-point energy: 254.0 kcal/mol
Entropy at 298.15 K (vibrations below 60 cm^-1 counted as 60): 714.0 J/(mol K)
Rotational constants (GHz): 0.412, 0.177, 0.156

49
C#C[C@@]1(N)C[C@@H](B(O)OC(=O)CC(=C)NO)CN[C@@H]1[Si](C)(C)C
C -1.203 2.290 -1.007
C -1.130 1.459 -0.131
C -1.091 0.475 0.973
N -1.558 1.061 2.233
C -2.010 -0.705 0.628
C -1.485 -1.527 -0.560
B -1.726 -0.794 -1.936
O -2.976 -0.469 -2.310
O -0.608 -0.559 -2.760
C -0.645 0.233 -3.851
O -1.665 0.584 -4.395
C 0.736 0.660 -4.270
C 1.283 1.686 -3.304
C 1.285 2.994 -3.593
N 1.810 1.120 -2.146
O 2.090 2.058 -1.132
C -0.039 -1.932 -0.292
N 0.765 -0.739 -0.043
C 0.353 -0.019 1.175
Si 0.726 -0.893 2.846
C 1.122 0.411 4.126
C 2.290 -1.878 2.524
C -0.571 -2.049 3.538
H -1.263 3.000 -1.797
H -1.047 1.917 2.419
H -2.531 1.327 2.136
H -3.012 -0.326 0.415
H -2.072 -1.331 1.519
H -2.094 -2.437 -0.603
H -2.967 -0.028 -3.173
H 1.387 -0.214 -4.283
H 0.672 1.091 -5.264
H 1.693 3.717 -2.905
H 0.914 3.330 -4.548
H 1.237 0.383 -1.729
H 1.224 2.401 -0.862
H 0.383 -2.447 -1.156
H -0.012 -2.633 0.556
H 1.740 -0.996 0.045
H 0.991 0.874 1.220
H 1.540 -0.056 5.020
H 1.859 1.125 3.753
H 0.228 0.959 4.420
H 2.130 -2.690 1.813
H 2.647 -2.324 3.454
H 3.092 -1.244 2.139
H -0.805 -2.874 2.865
H -0.195 -2.480 4.468
H -1.492 -1.512 3.764

C#C[C@@]1(N)C[C@H](B(O)OC(=O)CC(=C)NO)CN[C@@H]1[Si](C)(C)C, C14H26BN3O4Si

Frequencies (harmonic, cm-1): 3, 17, 32, 39, 48, 57, 66, 98, 105, 117, 126, 140, 150, 158, 170, 177, 184, 196, 198, 203, 215, 226, 235, 245, 282, 289, 303, 320, 331, 363, 373, 377, 399, 417, 448, 483, 499, 509, 548, 556, 564, 602, 625, 636, 638, 661, 678, 683, 697, 700, 703, 726, 745, 755, 772, 794, 802, 811, 834, 840, 863, 866, 867, 870, 880, 893, 922, 924, 949, 958, 985, 1006, 1014, 1034, 1044, 1060, 1068, 1112, 1131, 1165, 1173, 1190, 1212, 1250, 1264, 1275, 1283, 1286, 1290, 1300, 1315, 1328, 1348, 1356, 1364, 1376, 1378, 1386, 1438, 1452, 1455, 1460, 1464, 1468, 1470, 1474, 1481, 1485, 1494, 1495, 1501, 1646, 1706, 1767, 2166, 3001, 3003, 3021, 3022, 3025, 3028, 3028, 3076, 3082, 3088, 3098, 3106, 3110, 3114, 3116, 3132, 3151, 3158, 3255, 3460, 3488, 3530, 3538, 3580, 3692, 3795
Zero-point energy: 253.1 kcal/mol
Entropy at 298.15 K (vibrations below 60 cm^-1 counted as 60): 738.1 J/(mol K)
Rotational constants (GHz): 0.398, 0.145, 0.125

49
C#C[C@@]1(N)C[C@H](B(O)OC(=O)CC(=C)NO)CN[C@@H]1[Si](C)(C)C
C 1.238 -1.512 4.560
C 0.841 -1.073 3.509
C 0.327 -0.463 2.276
N -0.430 -1.481 1.536
C -0.523 0.757 2.698
C -0.966 1.604 1.496
B -2.089 0.904 0.647
O -3.281 0.598 1.186
O -1.798 0.635 -0.715
C -2.673 0.117 -1.595
O -3.799 -0.221 -1.309
C -2.090 0.041 -2.982
C -2.055 1.421 -3.575
C -0.953 2.002 -4.051
N -3.281 2.108 -3.450
O -4.354 1.334 -3.999
C 0.277 2.015 0.703
N 1.097 0.884 0.288
C 1.509 0.006 1.386
Si 2.606 -1.345 0.603
C 1.831 -1.928 -1.002
C 2.895 -2.820 1.704
C 4.235 -0.517 0.213
H 1.597 -1.919 5.472
H -1.299 -1.695 2.011
H -0.663 -1.139 0.612
H -1.384 0.404 3.270
H 0.082 1.372 3.369
H -1.439 2.505 1.905
H -3.867 0.202 0.524
H -1.081 -0.362 -2.936
H -2.726 -0.609 -3.578
H -0.987 2.989 -4.492
H 0.004 1.511 -3.979
H -3.272 2.967 -3.984
H -4.874 1.105 -3.222
H 0.008 2.584 -0.187
H 0.903 2.660 1.328
H 0.614 0.364 -0.432
H 2.161 0.602 2.036
H 1.685 -1.110 -1.710
H 2.496 -2.650 -1.481
H 0.876 -2.426 -0.828
H 3.531 -3.539 1.182
H 1.955 -3.310 1.959
H 3.391 -2.540 2.633
H 4.076 0.371 -0.398
H 4.748 -0.211 1.127
H 4.899 -1.192 -0.330

C#C[C@@]1(N)C[C@@H](CO)C[C@@](F)(C(=O)O)CO1, C10H14FNO4

Frequencies (harmonic, cm-1): 51, 54, 72, 88, 110, 139, 151, 173, 205, 235, 244, 261, 274, 303, 311, 368, 372, 390, 410, 452, 469, 484, 522, 566, 584, 610, 645, 662, 673, 709, 739, 773, 794, 867, 871, 886, 929, 972, 991, 1002, 1020, 1062, 1080, 1102, 1119, 1148, 1155, 1190, 1230, 1233, 1246, 1264, 1294, 1309, 1319, 1338, 1344, 1359, 1389, 1401, 1417, 1427, 1456, 1482, 1489, 1507, 1526, 1666, 1841, 2175, 2993, 3037, 3046, 3051, 3054, 3061, 3102, 3107, 3110, 3461, 3501, 3588, 3754, 3861
Zero-point energy: 151.1 kcal/mol
Entropy at 298.15 K (vibrations below 60 cm^-1 counted as 60): 529.6 J/(mol K)
Rotational constants (GHz): 0.613, 0.444, 0.318

30
C#C[C@@]1(N)C[C@@H](CO)C[C@@](F)(C(=O)O)CO1
C 0.954 -3.420 -1.945
C 0.437 -2.342 -1.802
C -0.162 -1.013 -1.576
N -1.044 -0.705 -2.666
C -0.945 -1.010 -0.256
C -1.170 0.392 0.314
C -2.476 0.406 1.089
O -2.688 1.717 1.590
C -0.025 0.797 1.241
C 1.321 1.013 0.574
F 1.286 2.249 -0.094
C 2.411 1.088 1.642
O 2.679 0.144 2.330
O 3.049 2.258 1.743
C 1.744 -0.030 -0.456
O 0.879 -0.024 -1.568
H 1.403 -4.372 -2.086
H -1.397 0.237 -2.546
H -0.522 -0.720 -3.533
H -0.418 -1.618 0.480
H -1.891 -1.512 -0.462
H -1.257 1.126 -0.490
H -3.291 0.110 0.422
H -2.424 -0.320 1.908
H -3.497 1.722 2.103
H -0.285 1.720 1.761
H 0.109 0.020 1.997
H 2.670 2.862 1.091
H 2.735 0.234 -0.826
H 1.812 -1.009 0.022

C#C[C@@]1(N)COC[C@@H]2[C@@H](C(=O)OCOCC)C[C@@H](C)[C@]2(OC)C1, C17H27NO5

Frequencies (harmonic, cm-1): 17, 26, 36, 54, 72, 81, 102, 109, 113, 130, 152, 158, 170, 187, 200, 212, 226, 236, 249, 256, 277, 293, 295, 320, 331, 338, 349, 357, 373, 387, 409, 446, 478, 505, 516, 546, 574, 581, 591, 620, 646, 651, 655, 709, 746, 773, 806, 824, 846, 870, 880, 906, 927, 936, 938, 955, 967, 986, 1008, 1019, 1056, 1057, 1070, 1082, 1102, 1110, 1120, 1123, 1134, 1145, 1155, 1168, 1176, 1185, 1189, 1195, 1201, 1213, 1215, 1229, 1245, 1281, 1284, 1297, 1306, 1309, 1320, 1334, 1347, 1354, 1368, 1376, 1390, 1394, 1403, 1406, 1412, 1418, 1428, 1433, 1445, 1473, 1481, 1492, 1497, 1501, 1504, 1505, 1507, 1510, 1511, 1512, 1527, 1536, 1660, 1812, 2155, 2991, 3008, 3010, 3032, 3034, 3050, 3051, 3052, 3058, 3061, 3067, 3075, 3076, 3079, 3096, 3096, 3099, 3116, 3122, 3127, 3130, 3131, 3137, 3166, 3459, 3473, 3556
Zero-point energy: 270.8 kcal/mol
Entropy at 298.15 K (vibrations below 60 cm^-1 counted as 60): 677.3 J/(mol K)
Rotational constants (GHz): 0.404, 0.189, 0.158

50
C#C[C@@]1(N)COC[C@@H]2[C@@H](C(=O)OCOCC)C[C@@H](C)[C@]2(OC)C1
C 0.980 -3.690 3.884
C 0.422 -2.925 3.136
C -0.301 -2.004 2.235
N -1.645 -2.526 1.941
C -0.441 -0.660 2.992
O -0.393 0.495 2.196
C -1.293 0.520 1.099
C -0.531 0.248 -0.185
C -1.445 0.450 -1.431
C -0.852 1.538 -2.281
O -0.263 1.401 -3.318
O -1.015 2.741 -1.662
C -0.160 3.786 -2.129
O 1.097 3.680 -1.562
C 1.111 3.982 -0.168
C 2.517 3.783 0.335
C -1.543 -0.912 -2.120
C -1.150 -1.913 -1.034
C -0.820 -3.295 -1.568
C 0.002 -1.187 -0.318
O 1.078 -1.235 -1.268
C 2.125 -0.294 -1.136
C 0.544 -1.869 0.951
H 1.477 -4.365 4.535
H -1.559 -3.416 1.461
H -2.106 -2.731 2.821
H 0.388 -0.559 3.688
H -1.373 -0.697 3.569
H -1.713 1.527 1.048
H -2.106 -0.194 1.243
H 0.298 0.955 -0.187
H -2.422 0.800 -1.090
H -0.663 4.707 -1.832
H -0.040 3.712 -3.204
H 0.412 3.329 0.360
H 0.782 5.017 -0.026
H 2.826 2.748 0.196
H 2.571 4.019 1.397
H 3.210 4.426 -0.203
H -2.541 -1.101 -2.513
H -0.835 -0.954 -2.946
H -1.969 -1.984 -0.318
H -1.679 -3.706 -2.098
H 0.019 -3.246 -2.259
H -0.561 -3.994 -0.770
H 2.410 -0.126 -0.094
H 2.979 -0.712 -1.664
H 1.870 0.665 -1.594
H 0.840 -2.874 0.644
H 1.464 -1.363 1.246

C#C[C@@]1(N)COC[C@@H]2[C@@H](C(=O)OCOCC)C[C@H](C)[C@]2(OC)C1, C17H27NO5

Frequencies (harmonic, cm-1): 11, 30, 38, 50, 52, 57, 74, 80, 116, 128, 132, 147, 171, 176, 186, 211, 216, 227, 246, 248, 257, 271, 295, 304, 318, 324, 336, 360, 371, 418, 448, 464, 485, 501, 518, 548, 558, 580, 597, 611, 651, 653, 667, 708, 765, 784, 825, 828, 846, 860, 881, 900, 906, 932, 957, 970, 976, 984, 1012, 1019, 1033, 1058, 1062, 1078, 1090, 1114, 1120, 1138, 1149, 1151, 1179, 1181, 1188, 1192, 1195, 1196, 1201, 1206, 1227, 1238, 1256, 1270, 1301, 1301, 1306, 1308, 1314, 1322, 1344, 1354, 1360, 1373, 1392, 1402, 1405, 1409, 1417, 1421, 1429, 1436, 1454, 1475, 1481, 1493, 1496, 1503, 1508, 1509, 1510, 1513, 1514, 1517, 1521, 1535, 1648, 1775, 2173, 3006, 3008, 3013, 3031, 3034, 3036, 3039, 3049, 3053, 3055, 3067, 3073, 3076, 3078, 3086, 3098, 3102, 3109, 3116, 3129, 3134, 3136, 3140, 3145, 3463, 3472, 3566
Zero-point energy: 270.7 kcal/mol
Entropy at 298.15 K (vibrations below 60 cm^-1 counted as 60): 692.6 J/(mol K)
Rotational constants (GHz): 0.491, 0.127, 0.124

50
C#C[C@@]1(N)COC[C@@H]2[C@@H](C(=O)OCOCC)C[C@H](C)[C@]2(OC)C1
C -5.165 2.459 -0.561
C -4.173 1.874 -0.914
C -2.972 1.194 -1.417
N -3.404 0.202 -2.415
C -2.063 2.266 -2.028
O -0.797 1.731 -2.364
C 0.193 2.077 -1.412
C 0.134 1.286 -0.116
C 0.698 -0.132 -0.214
C 2.203 -0.153 -0.166
O 2.915 0.765 0.165
O 2.677 -1.360 -0.510
C 4.109 -1.505 -0.388
O 4.440 -2.792 -0.722
C 4.005 -3.754 0.237
C 4.562 -5.095 -0.166
C 0.092 -0.905 0.995
C -0.800 0.115 1.713
C -1.912 -0.486 2.551
C -1.232 1.073 0.577
O -1.869 2.253 1.041
C -1.097 3.153 1.807
C -2.266 0.380 -0.311
H -6.038 2.964 -0.229
H -2.584 -0.094 -2.935
H -4.033 0.642 -3.076
H -1.955 3.100 -1.333
H -2.529 2.629 -2.945
H 0.122 3.148 -1.197
H 1.157 1.904 -1.892
H 0.776 1.819 0.592
H 0.399 -0.605 -1.149
H 4.595 -0.833 -1.088
H 4.383 -1.254 0.640
H 4.367 -3.456 1.227
H 2.914 -3.773 0.263
H 4.209 -5.368 -1.158
H 5.650 -5.069 -0.181
H 4.241 -5.859 0.540
H 0.864 -1.302 1.654
H -0.498 -1.752 0.647
H -0.157 0.703 2.373
H -2.600 0.289 2.890
H -2.482 -1.229 1.995
H -1.498 -0.981 3.430
H -0.301 3.616 1.218
H -1.783 3.928 2.136
H -0.655 2.683 2.687
H -3.053 -0.033 0.316
H -1.790 -0.464 -0.808